Relaxed molecules, computed positions (Å). Atoms in the order of the SMILES, hydrogens last

C[S@](=O)CC(=O)O/N=C/c1ccc(F)cc1:

atom,x (Å),y (Å),z (Å)
C1,-2.343,3.121,2.797
S2,-0.560,3.217,2.959
O3,-0.011,3.386,1.597
C4,-0.265,1.478,3.449
C5,-0.667,0.532,2.354
O6,-1.776,0.116,2.177
O7,0.413,0.277,1.578
N8,0.116,-0.610,0.511
C9,0.984,-0.430,-0.409
C10,0.953,-1.245,-1.621
C11,0.000,-2.253,-1.806
C12,-0.004,-3.005,-2.968
C13,0.952,-2.738,-3.937
F14,0.948,-3.468,-5.061
C15,1.905,-1.750,-3.787
C16,1.899,-1.003,-2.616
H17,-2.780,2.895,3.768
H18,-2.609,2.361,2.066
H19,-2.658,4.106,2.464
H20,0.799,1.419,3.661
H21,-0.852,1.285,4.345
H22,1.751,0.334,-0.307
H23,-0.732,-2.435,-1.032
H24,-0.728,-3.788,-3.134
H25,2.629,-1.578,-4.570
H26,2.634,-0.222,-2.476

Bonds of each atom but hydrogen, with their lengths:
C1: S2 1.793, H17 1.089, H18 1.088, H19 1.086
S2: C1 1.793, O3 1.478, C4 1.831
O3: S2 1.478
C4: S2 1.831, C5 1.502, H20 1.087, H21 1.088
C5: C4 1.502, O6 1.198, O7 1.354
O6: C5 1.198
O7: C5 1.354, N8 1.419
N8: O7 1.419, C9 1.278
C9: N8 1.278, C10 1.461, H22 1.087
C10: C9 1.461, C11 1.399, C16 1.394
C11: C10 1.399, C12 1.384, H23 1.081
C12: C11 1.384, C13 1.387, H24 1.079
C13: C12 1.387, F14 1.340, C15 1.381
F14: C13 1.340
C15: C13 1.381, C16 1.389, H25 1.080
C16: C10 1.394, C15 1.389, H26 1.082

Angles: C1–S2–O3 107°, C1–S2–C4 98°, O3–S2–C4 107°, S2–C4–C5 111°, C4–C5–O6 125°, C4–C5–O7 109°, O6–C5–O7 126°, C5–O7–N8 112°, O7–N8–C9 108°, N8–C9–C10 120°, C9–C10–C11 122°, C9–C10–C16 119°, C11–C10–C16 120°, C10–C11–C12 120°, C11–C12–C13 119°, C12–C13–F14 119°, C12–C13–C15 123°, F14–C13–C15 119°, C13–C15–C16 118°, C10–C16–C15 121°

C=C[C@H](C#N)OC(=O)CC:

atom,x (Å),y (Å),z (Å)
C1,0.186,-3.529,-1.096
C2,0.766,-2.400,-0.706
C3,0.172,-1.424,0.264
C4,-1.171,-1.817,0.716
N5,-2.225,-2.150,1.053
O6,0.107,-0.152,-0.395
C7,0.066,0.924,0.440
O8,0.106,0.824,1.634
C9,-0.033,2.200,-0.346
C10,-0.068,3.423,0.551
H11,0.688,-4.194,-1.783
H12,-0.793,-3.818,-0.740
H13,1.744,-2.115,-1.071
H14,0.802,-1.323,1.148
H15,0.810,2.226,-1.038
H16,-0.928,2.128,-0.966
H17,-0.138,4.328,-0.049
H18,0.830,3.482,1.163
H19,-0.922,3.386,1.222

Bonds of each atom but hydrogen, with their lengths:
C1: C2 1.328, H11 1.080, H12 1.081
C2: C1 1.328, C3 1.499, H13 1.082
C3: C2 1.499, C4 1.471, O6 1.434, H14 1.090
C4: C3 1.471, N5 1.156
N5: C4 1.156
O6: C3 1.434, C7 1.363
C7: O6 1.363, O8 1.199, C9 1.502
O8: C7 1.199
C9: C7 1.502, C10 1.517, H15 1.091, H16 1.091
C10: C9 1.517, H17 1.088, H18 1.088, H19 1.087

Angles: C1–C2–C3 125°, C2–C3–C4 113°, C2–C3–O6 107°, C4–C3–O6 110°, C3–C4–N5 178°, C3–O6–C7 115°, O6–C7–O8 123°, O6–C7–C9 111°, O8–C7–C9 126°, C7–C9–C10 112°

C/N=C(\CCl)OC:

atom,x (Å),y (Å),z (Å)
C1,1.524,1.113,0.743
N2,0.187,0.536,0.723
C3,-0.091,-0.290,-0.194
C4,0.807,-0.786,-1.288
Cl5,0.743,0.329,-2.684
O6,-1.311,-0.849,-0.299
C7,-2.270,-0.399,0.656
H8,1.569,1.855,1.534
H9,1.772,1.602,-0.201
H10,2.285,0.358,0.952
H11,1.840,-0.825,-0.962
H12,0.479,-1.759,-1.636
H13,-3.186,-0.927,0.417
H14,-1.940,-0.632,1.666
H15,-2.409,0.676,0.573

Bonds of each atom but hydrogen, with their lengths:
C1: N2 1.456, H8 1.085, H9 1.092, H10 1.092
N2: C1 1.456, C3 1.265
C3: N2 1.265, C4 1.500, O6 1.346
C4: C3 1.500, Cl5 1.788, H11 1.084, H12 1.084
Cl5: C4 1.788
O6: C3 1.346, C7 1.426
C7: O6 1.426, H13 1.084, H14 1.088, H15 1.087

Angles: C1–N2–C3 118°, N2–C3–C4 128°, N2–C3–O6 122°, C4–C3–O6 110°, C3–C4–Cl5 110°, C3–O6–C7 115°

COC(=O)C(=O)CCC(=O)CN:

atom,x (Å),y (Å),z (Å)
C1,-0.056,1.057,-4.376
O2,-0.111,0.313,-3.150
C3,-0.592,0.994,-2.122
O4,-0.973,2.138,-2.154
C5,-0.626,0.159,-0.836
O6,-0.354,-1.016,-0.850
C7,-1.034,0.911,0.401
C8,-0.935,0.027,1.627
C9,0.497,-0.377,1.911
O10,1.433,0.293,1.536
C11,0.692,-1.657,2.701
N12,2.054,-1.983,3.057
H13,0.348,0.373,-5.111
H14,-1.052,1.387,-4.657
H15,0.589,1.923,-4.256
H16,-2.045,1.294,0.250
H17,-0.390,1.786,0.490
H18,-1.548,-0.868,1.519
H19,-1.301,0.563,2.506
H20,0.074,-1.598,3.601
H21,0.265,-2.464,2.101
H22,2.612,-2.033,2.216
H23,2.453,-1.223,3.594

Bonds of each atom but hydrogen, with their lengths:
C1: O2 1.435, H13 1.082, H14 1.086, H15 1.086
O2: C1 1.435, C3 1.324
C3: O2 1.324, O4 1.206, C5 1.534
O4: C3 1.206
C5: C3 1.534, O6 1.206, C7 1.504
O6: C5 1.206
C7: C5 1.504, C8 1.515, H16 1.092, H17 1.090
C8: C7 1.515, C9 1.515, H18 1.090, H19 1.093
C9: C8 1.515, O10 1.211, C11 1.517
O10: C9 1.211
C11: C9 1.517, N12 1.445, H20 1.093, H21 1.093
N12: C11 1.445, H22 1.011, H23 1.013

Angles: C1–O2–C3 114°, O2–C3–O4 126°, O2–C3–C5 112°, O4–C3–C5 122°, C3–C5–O6 121°, C3–C5–C7 115°, O6–C5–C7 124°, C5–C7–C8 111°, C7–C8–C9 112°, C8–C9–O10 122°, C8–C9–C11 116°, O10–C9–C11 122°, C9–C11–N12 116°